# Isomers, calculated (isolated molecules, 298.15 K)

## C5H4FN (±1.4 kJ/mol)

isomer: ΔH relative to the lowest isomer listed (kJ/mol)
2-fluoropyridine (Fc1ccccn1): 0
Fc1ccncc1: 20
3-fluoropyridine (Fc1cccnc1): 28
N#C/C=C\C=C/F: 127
C#C[C@@H](F)CC#N: 214
N#CCC=C=CF: 222

## C7H8F3N (±0.9 kJ/mol)

C=CC/N=C/C=C/C(F)(F)F: 0
C=CC/N=C/C=C\C(F)(F)F: 10
C=CC/N=C\C=C\C(F)(F)F: 16
C=CC/N=C\C=C/C(F)(F)F: 29

## C9H11NO4 (±3 kJ/mol)

C=CC[C@@H]1C(=O)NC(=O)[C@H]1CC(=O)O: 0
Nc1ccc(CC(O)(O)C(=O)O)cc1: 29
C=C(C)[C@@H]1C(=O)NC(=O)[C@H]1C(=O)OC: 51
O=C(O)CCNC(=O)Cc1ccco1: 64
C=C[C@@H](CC#N)OC(=O)CCC(=O)O: 100
CC(=O)C[C@@H]1C(=O)NC(=O)[C@H]1[C@@H]1CO1: 124
O=[N+]([O-])c1ccc(C[C@@H](O)CO)cc1: 377
O=[N+]([O-])c1ccc(COCCO)cc1: 430

## C15H21NO (±1.1 kJ/mol)

CC(=O)N[C@@H]1CCCC[C@H]1Cc1ccccc1: 0
CC(=O)N[C@@H]1CCCC[C@@H]1Cc1ccccc1: 4

## C11H14O4S (±1.1 kJ/mol)

C[S@@](=O)CC(=O)C[C@H](O)Oc1ccccc1: 0
C[S@@](=O)CC(=O)C[C@@H](O)Oc1ccccc1: 5

## C17H29N5O (±4 kJ/mol)

NC[C@@]12CCC[C@@]13C[C@@H](CCc1ncc[nH]1)C[C@@H]3N[C@@H](NO)C2: 0
CC[C@@H]1CC[C@@H]2CC[C@H](N(C)C)CN(/C=N/c3conn3)C[C@H]21: 125

## C10H13FOSi (±2 kJ/mol)

C=C(C)CO[SiH2]c1ccc(F)cc1: 0
CC(=O)CC[SiH2]c1ccc(F)cc1: 23
Fc1ccc([SiH2]OCC2CC2)cc1: 38

## C10H17N3O (±3 kJ/mol)

CCC[C@@H](C)c1nn(C(C)=O)nc1C: 0
CN(c1ncon1)C1CCCCCC1: 102